Acidities (calculated, gas phase, 298.15 K, ±2 kJ/mol)

CC(C)CCS(C)(=O)=O:

| ion formed | atom | deprotonation enthalpy (kJ/mol) |
| --- | --- | --- |
| [CH2-]S(=O)(=O)CCC(C)C | C | 1534 |
| CC(C)C[CH-]S(C)(=O)=O | C | 1536 |

OCc1ccnc(Br)c1:

| ion formed | atom | deprotonation enthalpy (kJ/mol) |
| --- | --- | --- |
| [O-]Cc1ccnc(Br)c1 | O | 1498 |

O=[N+]([O-])NC=CBr:

| ion formed | atom | deprotonation enthalpy (kJ/mol) |
| --- | --- | --- |
| O=[N+]([O-])[N-]C=CBr | N | 1373 |